## Computed electron affinities of radicals (gas phase, 298.15 K, ±0.02 eV)

radical: anion; electron affinity (eV)
COC(=O)C=NC(=O)[CH]N: COC(=O)C=NC(=O)[CH-]N; 1.845
COC(=O)C=NC(=O)C[NH]: COC(=O)C=NC(=O)C[NH-]; 1.803